Relaxed molecules: calculated positions (Å); atoms in no particular order

21
C8H10O3
H -0.549 2.258 -0.598
C 0.369 -0.753 0.866
H 1.572 0.280 -1.375
H -0.254 -0.743 1.760
H 1.353 -0.370 1.164
C 0.573 -2.486 -0.925
O -0.931 3.147 1.875
H 0.663 -3.512 -1.256
H 0.598 -2.943 1.120
H 0.113 0.596 -2.313
C -0.231 0.158 -0.200
C -1.138 1.908 1.383
C 0.532 -1.458 -1.979
H -1.268 -0.149 -0.353
O 0.537 -1.751 -3.159
C -0.224 1.617 0.225
C 0.526 -0.018 -1.513
C 0.524 -2.160 0.375
O -1.973 1.165 1.829
H 0.782 1.950 0.487
H -1.572 3.267 2.587

SMILES: O=C(O)C[C@@H]1CC=CC(=O)C1

---

19
C7H10OS
H -0.740 1.350 -2.771
S -0.531 -1.633 -0.680
H 1.929 -3.178 -0.768
H 0.719 -1.327 1.376
C -0.846 1.136 1.970
C 1.833 -2.660 0.176
C 0.076 1.596 -2.103
C 0.807 -1.847 0.430
H -0.088 1.838 1.654
C -0.999 0.095 -0.309
H -1.179 1.192 2.996
H -2.157 -0.424 1.476
C -1.385 0.253 1.130
H 2.589 -2.832 0.929
O -0.293 2.387 -0.966
H -1.879 0.251 -0.937
H 1.047 0.899 -0.269
H 1.009 1.880 -2.573
C 0.089 1.025 -0.763

SMILES: C=CS[C@@H](C=C)[C@H]1CO1

---

23
C10H9NO3
H 0.973 0.333 -3.705
C 1.759 0.284 -2.973
N -0.748 -0.402 -1.378
C 0.450 -0.338 -0.843
C -0.888 -0.855 0.804
H 4.747 0.393 -1.596
H -1.021 -1.680 2.757
H -2.498 -1.793 1.791
H 3.662 0.769 -4.074
H -2.090 1.603 1.238
C 0.422 -0.618 0.552
C -2.845 1.137 1.873
H -3.576 0.681 1.205
O -1.603 -0.734 -0.332
C 1.601 -0.015 -1.658
C -1.648 -1.154 2.044
H 1.247 -0.639 1.239
C -2.200 0.091 2.738
C 3.735 0.331 -1.947
H -3.314 1.889 2.499
O -2.123 0.193 3.940
O 2.801 0.010 -1.014
C 3.157 0.511 -3.162

SMILES: CC(=O)Cc1cc(-c2ccco2)no1

---

18
C5H8N2O3
C -0.320 0.272 1.691
H 1.043 -3.278 -0.130
H 0.988 -0.147 -1.985
H 1.242 2.353 -1.865
N 0.249 -0.159 2.835
H -1.239 -1.136 -1.283
C -0.854 -0.255 -0.773
N 0.457 -1.732 0.713
O -0.411 1.282 -2.669
H -1.668 0.433 -0.558
H 0.727 -1.040 2.859
H -0.318 2.451 -0.888
C 0.145 0.450 -1.657
C 0.299 1.901 -1.586
C -0.218 -0.663 0.515
O 0.537 -2.520 -0.431
H 0.230 0.445 3.636
O -0.887 1.344 1.575

SMILES: NC(=O)/C(C[C@@H]1CO1)=N/O